Conformers (calculated, gas phase, atoms numbered as in the SMILES, hydrogens last, machine-learned potential, ±0.4 kJ/mol)

COc1cc(C(=O)O)cc(C(=O)N[C@@H]2CCC[C@H](N(C)C)CN2)c1

conformer,shape,relative energy (kJ/mol)
1,C1-O2-C3-C4 0°; C4-C5-C6-O7 179°; C5-C6-O8-H29 180°; C9-C10-C11-O12 -161°; C10-C11-N13-C14 -178°,0.00
2,C1-O2-C3-C4 180°; C4-C5-C6-O7 -179°; C5-C6-O8-H29 -180°; C9-C10-C11-O12 161°; C10-C11-N13-C14 -174°; hydrogen bond N23-H···N19 2.18 Å,1.33
3,C1-O2-C3-C4 0°; C4-C5-C6-O7 -180°; C5-C6-O8-H29 -180°; C9-C10-C11-O12 161°; C10-C11-N13-C14 -179°,6.42
4,C1-O2-C3-C4 -179°; C4-C5-C6-O7 -1°; C5-C6-O8-H29 180°; C9-C10-C11-O12 -20°; C10-C11-N13-C14 -173°,9.13
5,C1-O2-C3-C4 180°; C4-C5-C6-O7 0°; C5-C6-O8-H29 180°; C9-C10-C11-O12 159°; C10-C11-N13-C14 -173°,10.80

COc1cc(C(=O)O[C@@H]2CCCSC2)ccc1Oc1ccnnn1

conformer,shape,relative energy (kJ/mol)
1,C1-O2-C3-C4 2°; C4-C5-C6-O7 178°; C5-C6-O8-C9 180°; C6-O8-C9-C10 -84°; C16-C17-O18-C19 116°; O8 on C9 equatorial,0.00
2,C1-O2-C3-C4 109°; C4-C5-C6-O7 3°; C5-C6-O8-C9 -180°; C6-O8-C9-C10 -158°; C16-C17-O18-C19 120°; O8 on C9 equatorial,6.03
3,C1-O2-C3-C4 7°; C4-C5-C6-O7 179°; C5-C6-O8-C9 -180°; C6-O8-C9-C10 -162°; C16-C17-O18-C19 -116°,10.51
4,C1-O2-C3-C4 -7°; C4-C5-C6-O7 -6°; C5-C6-O8-C9 178°; C6-O8-C9-C10 -79°; C16-C17-O18-C19 117°,12.17
5,C1-O2-C3-C4 -7°; C4-C5-C6-O7 -1°; C5-C6-O8-C9 179°; C6-O8-C9-C10 -83°; C16-C17-O18-C19 117°,14.00

COc1cc(C(=O)O[Si](C)(C)CNO)cc([C@@](F)(Cl)CN)c1

conformer,shape,relative energy (kJ/mol)
1,C1-O2-C3-C4 1°; C4-C5-C6-O7 2°; C5-C6-O8-Si9 -175°; C6-O8-Si9-C10 46°; O8-Si9-C12-N13 75°; hydrogen bond O14-H···O7 1.98 Å,0.00
2,C1-O2-C3-C4 1°; C4-C5-C6-O7 -1°; C5-C6-O8-Si9 180°; C6-O8-Si9-C10 62°; O8-Si9-C12-N13 170°,1.51
3,C1-O2-C3-C4 -179°; C4-C5-C6-O7 -1°; C5-C6-O8-Si9 179°; C6-O8-Si9-C10 172°; O8-Si9-C12-N13 -97°; hydrogen bond N13-H···O7 2.23 Å,2.49
4,C1-O2-C3-C4 180°; C4-C5-C6-O7 6°; C5-C6-O8-Si9 179°; C6-O8-Si9-C10 171°; O8-Si9-C12-N13 28°,3.29
5,C1-O2-C3-C4 179°; C4-C5-C6-O7 5°; C5-C6-O8-Si9 179°; C6-O8-Si9-C10 171°; O8-Si9-C12-N13 45°; hydrogen bond O14-H···O7 1.93 Å,8.84